A distorted molecule: computed positions (Å) and forces (kcal/mol/Å, ±0.2); atoms in the order of the SMILES, hydrogens last

## CC#C[C@@H]1NC(=O)NC1=O

Energy above the relaxed shape: 10.4 kcal/mol

atom x y z Fx Fy Fz
C1 0.862 -0.996 3.048 0.4 0.1 -0.4
C2 0.275 -0.776 1.731 -0.4 0.2 -1.5
C3 -0.217 -0.584 0.647 1.0 -0.1 2.1
C4 -0.799 -0.351 -0.670 -5.7 5.3 2.2
N5 0.144 -0.514 -1.766 -0.5 2.7 -0.4
C6 0.456 0.682 -2.362 4.2 -5.4 -1.8
O7 1.307 0.904 -3.182 -1.9 1.0 1.3
N8 -0.442 1.619 -1.839 -14.7 1.2 14.0
C9 -1.236 1.117 -0.842 -90.0 65.1 62.2
O10 -2.182 1.745 -0.168 108.6 -70.9 -78.2
H11 0.262 -1.698 3.621 -0.3 -0.3 0.3
H12 0.917 -0.060 3.599 -0.1 0.0 0.0
H13 1.868 -1.399 2.955 -0.2 0.1 0.0
H14 -1.679 -0.981 -0.809 0.0 0.2 0.1
H15 0.856 -1.222 -1.739 -0.2 -0.1 0.3
H16 -0.476 2.569 -2.163 -0.3 1.0 0.0